## Geometry, computed (isolated molecules, Å, at the energy minimum)

### Cc1ccc([C@@H](N)CC(F)F)cc1, C10H13F2N

Rotational constants (GHz): 2.024, 0.321, 0.314

26
C10H13F2N
C -1.3827 1.9427 -0.6163
F -2.6047 3.7886 -1.3937
H 3.1742 -0.1771 -0.2378
N -1.3697 1.4048 1.7521
H -1.4271 -1.8912 0.1925
C 1.1131 0.3262 0.0458
C 1.9480 -1.9366 -0.1959
H 3.5167 -3.1693 0.6000
C 0.6394 -2.3969 -0.0749
C -0.4172 -1.5099 0.1048
C -2.6585 2.7336 -0.5339
H -1.4841 0.6724 2.4414
H -2.2757 0.2428 0.3045
H -0.4694 1.8293 1.9453
H -0.5524 2.6306 -0.4483
C 2.1666 -0.5596 -0.1351
H 0.4418 -3.4599 -0.1267
H -2.8806 3.1090 0.4610
H 3.8901 -2.4484 -0.9605
F -3.7075 1.9572 -0.9311
C -0.1976 -0.1370 0.1698
C -1.3509 0.8128 0.4081
H 1.3203 1.3886 0.0842
C 3.0937 -2.8933 -0.3668
H 2.7692 -3.8075 -0.8600
H -1.2951 1.5479 -1.6284

### Cc1ccc([C@@H](N)CCO)cc1, C10H15NO

Rotational constants (GHz): 2.843, 0.398, 0.389

27
C10H15NO
O 2.9424 -1.3961 2.9310
N 1.7548 -1.7502 0.4125
H 1.4162 -2.4384 -0.2485
C -0.3270 1.3990 -1.8795
C -1.5277 -0.5333 -0.3099
H 1.8620 0.6608 1.6012
C -2.2676 0.1408 -1.2767
H -3.3166 -0.0936 -1.4063
C -1.6791 1.1157 -2.0780
H 2.7857 -1.8689 2.1010
H 0.9933 -1.4381 3.6368
H -0.0447 -1.7013 1.4254
H -2.4701 1.2621 -4.0705
C -2.4699 1.8285 -3.1384
C 1.7301 -0.7343 3.2283
H 1.4568 0.9793 -0.7813
C 0.6192 -0.9767 0.9466
H 0.1490 2.1611 -2.4833
H 2.3659 -1.1330 -0.1112
H -3.5061 1.9598 -2.8320
C 0.4116 0.7273 -0.9149
H -2.0086 -1.2841 0.3049
C -0.1786 -0.2517 -0.1144
H 1.9540 -0.0085 4.0092
H -2.0480 2.8098 -3.3473
C 1.1224 -0.0221 2.0289
H 0.2806 0.5863 2.3664